Bonds broken and formed, calculated (gas phase, 298.15 K, bond dissociation enthalpies in kJ/mol, ±2 kJ/mol):

CC1CCCCN1 + CCl → CCC1CCCCN1 + Cl
Broken: C-H in CC1CCCCN1 427.3, C-Cl in CCl 349.7
Formed: C-C in CCC1CCCCN1 375.3, H-Cl in Cl 431.1
ΔH = 777.0 - 806.4 = -29.4 kJ/mol

N#Cc1ccc(C(O)CC(=O)CC(F)F)cc1 + C → CC(O)c1ccc(C#N)cc1 + CC(=O)CC(F)F
Broken: C-C in N#Cc1ccc(C(O)CC(=O)CC(F)F)cc1 289.5, C-H in C 438.0
Formed: C-C in CC(O)c1ccc(C#N)cc1 309.3, C-H in CC(=O)CC(F)F 402.6
ΔH = 727.5 - 711.9 = 15.6 kJ/mol

CC(C)(C)CNC(=O)C(N)S + S → NC(S)C(=O)NCS + CC(C)C
Broken: C-C in CC(C)(C)CNC(=O)C(N)S 340.8, S-H in S 380.5
Formed: C-S in NC(S)C(=O)NCS 286.7, C-H in CC(C)C 404.9
ΔH = 721.3 - 691.6 = 29.7 kJ/mol

C=CC(O)NC=CN(C)C + N → C=CC(N)O + CN(C)C=CN
Broken: C-N in C=CC(O)NC=CN(C)C 211.0, N-H in N 448.6
Formed: C-N in C=CC(N)O 304.0, N-H in CN(C)C=CN 336.4
ΔH = 659.6 - 640.4 = 19.2 kJ/mol

CC(=O)NC=CC[N+](=O)[O-] + Cl → O=[N+]([O-])CCl + C=CNC(C)=O
Broken: C-C in CC(=O)NC=CC[N+](=O)[O-] 436.1, Cl-H in Cl 431.1
Formed: C-Cl in O=[N+]([O-])CCl 322.9, C-H in C=CNC(C)=O 471.2
ΔH = 867.2 - 794.1 = 73.1 kJ/mol